# Reaction thermochemistry, calculated (gas phase, 298.15 K, ±4 kJ/mol)

reaction,type,heat of reaction (kJ/mol)
CC(=O)Nc1c[nH]c2cc(CO)ccc12 -> CC(=O)Nc1c[nH]c2cc(C=O)ccc12 + [H][H],loss of hydrogen from the alcohol,53
CC(=O)Nc1c[nH]c2cc(CO)ccc12 + O -> CC(=O)O + Nc1c[nH]c2cc(CO)ccc12,hydrolysis of the C(=O)-N bond,24
CC(=O)Nc1c[nH]c2cc(CO)ccc12 + ClCl -> O=C(CCl)Nc1c[nH]c2cc(CO)ccc12 + Cl,chlorination of a saturated carbon,-113
CC(=O)Nc1c[nH]c2cc(CO)ccc12 + ClCl -> CC(=O)Nc1c[nH]c2c(Cl)c(CO)ccc12 + Cl,chlorination of the aromatic ring,-126
CC(=O)Nc1c[nH]c2cc(Cl)ccc12 + ClCl -> CC(=O)Nc1c(Cl)[nH]c2cc(Cl)ccc12 + Cl,chlorination of the aromatic ring,-106
CC(=O)Nc1c[nH]c2cc(Cl)ccc12 + ClCl -> O=C(CCl)Nc1c[nH]c2cc(Cl)ccc12 + Cl,chlorination of a saturated carbon,-113
CC(=O)Nc1c[nH]c2cc(Cl)ccc12 + O[N+](=O)[O-] -> CC(=O)Nc1c[nH]c2c([N+](=O)[O-])c(Cl)ccc12 + O,nitration of the aromatic ring with nitric acid,-106
CC(=O)Nc1c[nH]c2cc(Cl)ccc12 + ClCl -> CC(=O)Nc1c[nH]c2c(Cl)c(Cl)ccc12 + Cl,chlorination of the aromatic ring,-118
CC(=O)Nc1c[nH]c2cc(N(C)C)ccc12 + ClCl -> CN(C)c1ccc2c(NC(=O)CCl)c[nH]c2c1 + Cl,chlorination of a saturated carbon,-115
CC(=O)Nc1c[nH]c2cc(N(C)C)ccc12 + C -> CC + CN(C)c1ccc2c(NC=O)c[nH]c2c1,exchange of groups with methane,36
CC(=O)Nc1c[nH]c2cc(N(C)C)ccc12 + O[N+](=O)[O-] -> CC(=O)Nc1c[nH]c2cc(N(C)C)cc([N+](=O)[O-])c12 + O,nitration of the aromatic ring with nitric acid,-137
CC(=O)Nc1c[nH]c2cc(N(C)C)ccc12 + ClCl -> CC(=O)Nc1c[nH]c2cc(N(C)C)c(Cl)cc12 + Cl,chlorination of the aromatic ring,-117
CC(=O)Nc1c[nH]c2cc(O)ccc12 + C -> CC + O=CNc1c[nH]c2cc(O)ccc12,exchange of groups with methane,36
CC(=O)Nc1c[nH]c2cc(O)ccc12 + O[N+](=O)[O-] -> CC(=O)Nc1c[nH]c2cc(O)c([N+](=O)[O-])cc12 + O,nitration of the aromatic ring with nitric acid,-147
CC(=O)Nc1c[nH]c2cc(O)ccc12 + ClCl -> CC(=O)Nc1c[nH]c2c(Cl)c(O)ccc12 + Cl,chlorination of the aromatic ring,-130
CC(=O)Nc1c[nH]c2cc(O)ccc12 + O -> CC(=O)O + Nc1c[nH]c2cc(O)ccc12,hydrolysis of the C(=O)-N bond,22